# Deprotonation enthalpy by substituent (calculated, isolated molecules, 298.15 K, ±0.6 kcal/mol)

substituent: molecule, product, deprotonation enthalpy (kcal/mol)
- cyano: N#Cc1cccc(C(=O)NCC(F)(F)F)c1, N#Cc1cccc(C(=O)[N-]CC(F)(F)F)c1, 332.2
- nitro: O=C(NCC(F)(F)F)c1cccc([N+](=O)[O-])c1, O=C([N-]CC(F)(F)F)c1cccc([N+](=O)[O-])c1, 332.2
- methylsulfonyl: CS(=O)(=O)c1cccc(C(=O)NCC(F)(F)F)c1, CS(=O)(=O)c1cccc(C(=O)[N-]CC(F)(F)F)c1, 333.3
- trifluoromethyl: O=C(NCC(F)(F)F)c1cccc(C(F)(F)F)c1, O=C([N-]CC(F)(F)F)c1cccc(C(F)(F)F)c1, 334.9
- formyl: O=Cc1cccc(C(=O)NCC(F)(F)F)c1, O=Cc1cccc(C(=O)[N-]CC(F)(F)F)c1, 334.9
- acetyl: CC(=O)c1cccc(C(=O)NCC(F)(F)F)c1, CC(=O)c1cccc(C(=O)[N-]CC(F)(F)F)c1, 335.8
- ethynyl: C#Cc1cccc(C(=O)NCC(F)(F)F)c1, C#Cc1cccc(C(=O)[N-]CC(F)(F)F)c1, 338.4
- acetamido: CC(=O)Nc1cccc(C(=O)NCC(F)(F)F)c1, CC(=O)Nc1cccc(C(=O)[N-]CC(F)(F)F)c1, 338.8
- hydroxymethyl: O=C(NCC(F)(F)F)c1cccc(CO)c1, O=C([N-]CC(F)(F)F)c1cccc(CO)c1, 339.0
- methylthio: CSc1cccc(C(=O)NCC(F)(F)F)c1, CSc1cccc(C(=O)[N-]CC(F)(F)F)c1, 339.5
- hydroxy: O=C(NCC(F)(F)F)c1cccc(O)c1, O=C([N-]CC(F)(F)F)c1cccc(O)c1, 340.0
- vinyl: C=Cc1cccc(C(=O)NCC(F)(F)F)c1, C=Cc1cccc(C(=O)[N-]CC(F)(F)F)c1, 340.0
- aminomethyl: NCc1cccc(C(=O)NCC(F)(F)F)c1, NCc1cccc(C(=O)[N-]CC(F)(F)F)c1, 340.4
- methoxy: COc1cccc(C(=O)NCC(F)(F)F)c1, COc1cccc(C(=O)[N-]CC(F)(F)F)c1, 341.0
- H: O=C(NCC(F)(F)F)c1ccccc1, O=C([N-]CC(F)(F)F)c1ccccc1, 341.4
- cyclopropyl: O=C(NCC(F)(F)F)c1cccc(C2CC2)c1, O=C([N-]CC(F)(F)F)c1cccc(C2CC2)c1, 341.6
- isopropyl: CC(C)c1cccc(C(=O)NCC(F)(F)F)c1, CC(C)c1cccc(C(=O)[N-]CC(F)(F)F)c1, 341.6
- ethyl: CCc1cccc(C(=O)NCC(F)(F)F)c1, CCc1cccc(C(=O)[N-]CC(F)(F)F)c1, 341.9
- methyl: Cc1cccc(C(=O)NCC(F)(F)F)c1, Cc1cccc(C(=O)[N-]CC(F)(F)F)c1, 342.1
- dimethylamino: CN(C)c1cccc(C(=O)NCC(F)(F)F)c1, CN(C)c1cccc(C(=O)[N-]CC(F)(F)F)c1, 343.5